## Electron affinities of radicals (computed, isolated molecules, 298.15 K, ±2 kJ/mol)

| radical | anion | electron affinity (kJ/mol) |
| --- | --- | --- |
| [CH2]C(=O)Nc1cccc2cc(C(C)(C)C)[nH]c12 | [CH2-]C(=O)Nc1cccc2cc(C(C)(C)C)[nH]c12 | 221.8 |
| CC(=O)[N]c1cccc2cc(C(C)(C)C)[nH]c12 | CC(=O)[N-]c1cccc2cc(C(C)(C)C)[nH]c12 | 261.5 |
| CC(=O)Nc1cccc2c1[N]C(C(C)(C)C)=C2 | CC(=O)Nc1cccc2cc(C(C)(C)C)[n-]c12 | 263.7 |
| CC[CH]C(=O)C=CCCO | CC[CH-]C(=O)C=CCCO | 227.3 |
| CCCC(=O)C=CCC[O] | CCCC(=O)C=CCC[O-] | 225.8 |
| CC[N]C(=O)COC | CC[N-]C(=O)COC | 268.7 |
| CCNC(=O)[CH]OC | CCNC(=O)[CH-]OC | 105.8 |